Calculated effects of one substituent (isolated molecules, 298.15 K, ±2 kJ/mol)

Bond dissociation enthalpy

substituent: molecule | product | bond dissociation enthalpy (kJ/mol)
bromo: CN(C)CC(O)CBr | CN(C)C[C](O)CBr + [H] | 364
chloro: CN(C)CC(O)CCl | CN(C)C[C](O)CCl + [H] | 376
methylsulfonyl: CN(C)CC(O)CS(C)(=O)=O | CN(C)C[C](O)CS(C)(=O)=O + [H] | 378
methylthio: CSCC(O)CN(C)C | CSC[C](O)CN(C)C + [H] | 378
nitro: CN(C)CC(O)C[N+](=O)[O-] | CN(C)C[C](O)C[N+](=O)[O-] + [H] | 379
tert-butyl: CN(C)CC(O)CC(C)(C)C | CN(C)C[C](O)CC(C)(C)C + [H] | 382
acetoxy: CC(=O)OCC(O)CN(C)C | CC(=O)OC[C](O)CN(C)C + [H] | 383
acetyl: CC(=O)CC(O)CN(C)C | CC(=O)C[C](O)CN(C)C + [H] | 383
dimethylamino: CN(C)CC(O)CN(C)C | CN(C)C[C](O)CN(C)C + [H] | 383
mercapto: CN(C)CC(O)CS | CN(C)C[C](O)CS + [H] | 385
trifluoromethyl: CN(C)CC(O)CC(F)(F)F | CN(C)C[C](O)CC(F)(F)F + [H] | 385
hydroxymethyl: CN(C)CC(O)CCO | CN(C)C[C](O)CCO + [H] | 385
cyclopropyl: CN(C)CC(O)CC1CC1 | CN(C)C[C](O)CC1CC1 + [H] | 385
aminomethyl: CN(C)CC(O)CCN | CN(C)C[C](O)CCN + [H] | 386
formyl: CN(C)CC(O)CC=O | CN(C)C[C](O)CC=O + [H] | 386
methoxy: COCC(O)CN(C)C | COC[C](O)CN(C)C + [H] | 386
H: CC(O)CN(C)C | C[C](O)CN(C)C + [H] | 386
phenyl: CN(C)CC(O)Cc1ccccc1 | CN(C)C[C](O)Cc1ccccc1 + [H] | 387
ethyl: CCCC(O)CN(C)C | CCC[C](O)CN(C)C + [H] | 387
vinyl: C=CCC(O)CN(C)C | C=CC[C](O)CN(C)C + [H] | 387
carbamoyl: CN(C)CC(O)CC(N)=O | CN(C)C[C](O)CC(N)=O + [H] | 387
methyl: CCC(O)CN(C)C | CC[C](O)CN(C)C + [H] | 388
benzyl: CN(C)CC(O)CCc1ccccc1 | CN(C)C[C](O)CCc1ccccc1 + [H] | 388
methoxycarbonyl: COC(=O)CC(O)CN(C)C | COC(=O)C[C](O)CN(C)C + [H] | 388
isopropyl: CC(C)CC(O)CN(C)C | CC(C)C[C](O)CN(C)C + [H] | 388
carboxy: CN(C)CC(O)CC(=O)O | CN(C)C[C](O)CC(=O)O + [H] | 390
acetamido: CC(=O)NCC(O)CN(C)C | CC(=O)NC[C](O)CN(C)C + [H] | 390
cyano: CN(C)CC(O)CC#N | CN(C)C[C](O)CC#N + [H] | 391
fluoro: CN(C)CC(O)CF | CN(C)C[C](O)CF + [H] | 391
amino: CN(C)CC(O)CN | CN(C)C[C](O)CN + [H] | 391
ethynyl: C#CCC(O)CN(C)C | C#CC[C](O)CN(C)C + [H] | 391
hydroxy: CN(C)CC(O)CO | CN(C)C[C](O)CO + [H] | 392

dimethylamino: COC(=O)COC(=O)c1cccc(N(C)C)c1 | COC(=O)COC(=O)c1c[c]cc(N(C)C)c1 + [H] | 471
tert-butyl: COC(=O)COC(=O)c1cccc(C(C)(C)C)c1 | COC(=O)COC(=O)c1c[c]cc(C(C)(C)C)c1 + [H] | 471
aminomethyl: COC(=O)COC(=O)c1cccc(CN)c1 | COC(=O)COC(=O)c1c[c]cc(CN)c1 + [H] | 472
amino: COC(=O)COC(=O)c1cccc(N)c1 | COC(=O)COC(=O)c1c[c]cc(N)c1 + [H] | 472
isopropyl: COC(=O)COC(=O)c1cccc(C(C)C)c1 | COC(=O)COC(=O)c1c[c]cc(C(C)C)c1 + [H] | 472
ethyl: CCc1cccc(C(=O)OCC(=O)OC)c1 | CCc1c[c]cc(C(=O)OCC(=O)OC)c1 + [H] | 472
methyl: COC(=O)COC(=O)c1cccc(C)c1 | COC(=O)COC(=O)c1c[c]cc(C)c1 + [H] | 472
cyclopropyl: COC(=O)COC(=O)c1cccc(C2CC2)c1 | COC(=O)COC(=O)c1c[c]cc(C2CC2)c1 + [H] | 472
acetamido: COC(=O)COC(=O)c1cccc(NC(C)=O)c1 | COC(=O)COC(=O)c1c[c]cc(NC(C)=O)c1 + [H] | 472
hydroxymethyl: COC(=O)COC(=O)c1cccc(CO)c1 | COC(=O)COC(=O)c1c[c]cc(CO)c1 + [H] | 472
methylthio: COC(=O)COC(=O)c1cccc(SC)c1 | COC(=O)COC(=O)c1c[c]cc(SC)c1 + [H] | 473
vinyl: C=Cc1cccc(C(=O)OCC(=O)OC)c1 | C=Cc1c[c]cc(C(=O)OCC(=O)OC)c1 + [H] | 473
H: COC(=O)COC(=O)c1ccccc1 | COC(=O)COC(=O)c1c[c]ccc1 + [H] | 473
methoxy: COC(=O)COC(=O)c1cccc(OC)c1 | COC(=O)COC(=O)c1c[c]cc(OC)c1 + [H] | 473
hydroxy: COC(=O)COC(=O)c1cccc(O)c1 | COC(=O)COC(=O)c1c[c]cc(O)c1 + [H] | 473
mercapto: COC(=O)COC(=O)c1cccc(S)c1 | COC(=O)COC(=O)c1c[c]cc(S)c1 + [H] | 473
acetyl: COC(=O)COC(=O)c1cccc(C(C)=O)c1 | COC(=O)COC(=O)c1c[c]cc(C(C)=O)c1 + [H] | 473
carbamoyl: COC(=O)COC(=O)c1cccc(C(N)=O)c1 | COC(=O)COC(=O)c1c[c]cc(C(N)=O)c1 + [H] | 474
bromo: COC(=O)COC(=O)c1cccc(Br)c1 | COC(=O)COC(=O)c1c[c]cc(Br)c1 + [H] | 474
formyl: COC(=O)COC(=O)c1cccc(C=O)c1 | COC(=O)COC(=O)c1c[c]cc(C=O)c1 + [H] | 474
acetoxy: COC(=O)COC(=O)c1cccc(OC(C)=O)c1 | COC(=O)COC(=O)c1c[c]cc(OC(C)=O)c1 + [H] | 474
chloro: COC(=O)COC(=O)c1cccc(Cl)c1 | COC(=O)COC(=O)c1c[c]cc(Cl)c1 + [H] | 474
ethynyl: C#Cc1cccc(C(=O)OCC(=O)OC)c1 | C#Cc1c[c]cc(C(=O)OCC(=O)OC)c1 + [H] | 474
fluoro: COC(=O)COC(=O)c1cccc(F)c1 | COC(=O)COC(=O)c1c[c]cc(F)c1 + [H] | 474
methoxycarbonyl: COC(=O)COC(=O)c1cccc(C(=O)OC)c1 | COC(=O)COC(=O)c1c[c]cc(C(=O)OC)c1 + [H] | 474
carboxy: COC(=O)COC(=O)c1cccc(C(=O)O)c1 | COC(=O)COC(=O)c1c[c]cc(C(=O)O)c1 + [H] | 475
methylsulfonyl: COC(=O)COC(=O)c1cccc(S(C)(=O)=O)c1 | COC(=O)COC(=O)c1c[c]cc(S(C)(=O)=O)c1 + [H] | 475
trifluoromethyl: COC(=O)COC(=O)c1cccc(C(F)(F)F)c1 | COC(=O)COC(=O)c1c[c]cc(C(F)(F)F)c1 + [H] | 476
cyano: COC(=O)COC(=O)c1cccc(C#N)c1 | COC(=O)COC(=O)c1c[c]cc(C#N)c1 + [H] | 476
nitro: COC(=O)COC(=O)c1cccc([N+](=O)[O-])c1 | COC(=O)COC(=O)c1c[c]cc([N+](=O)[O-])c1 + [H] | 476

Deprotonation enthalpy

substituent: molecule | product | deprotonation enthalpy (kJ/mol)
carboxy: O=C(O)CNC(=O)NCc1ccccc1 | O=C(O)CNC(=O)[N-]Cc1ccccc1 | 1409
methylsulfonyl: CS(=O)(=O)CNC(=O)NCc1ccccc1 | CS(=O)(=O)CNC(=O)[N-]Cc1ccccc1 | 1431
bromo: O=C(NCBr)NCc1ccccc1 | O=C([N-]Cc1ccccc1)NCBr | 1437
nitro: O=C(NCc1ccccc1)NC[N+](=O)[O-] | O=C([N-]Cc1ccccc1)NC[N+](=O)[O-] | 1440
carbamoyl: NC(=O)CNC(=O)NCc1ccccc1 | NC(=O)CNC(=O)[N-]Cc1ccccc1 | 1442
cyano: N#CCNC(=O)NCc1ccccc1 | N#CCNC(=O)[N-]Cc1ccccc1 | 1443
chloro: O=C(NCCl)NCc1ccccc1 | O=C([N-]Cc1ccccc1)NCCl | 1449
hydroxymethyl: O=C(NCCO)NCc1ccccc1 | O=C([N-]Cc1ccccc1)NCCO | 1451
trifluoromethyl: O=C(NCc1ccccc1)NCC(F)(F)F | O=C([N-]Cc1ccccc1)NCC(F)(F)F | 1458
mercapto: O=C(NCS)NCc1ccccc1 | O=C([N-]Cc1ccccc1)NCS | 1458
acetamido: CC(=O)NCNC(=O)NCc1ccccc1 | CC(=O)NCNC(=O)[N-]Cc1ccccc1 | 1458
fluoro: O=C(NCF)NCc1ccccc1 | O=C([N-]Cc1ccccc1)NCF | 1462
formyl: O=CCNC(=O)NCc1ccccc1 | O=CCNC(=O)[N-]Cc1ccccc1 | 1463
methylthio: CSCNC(=O)NCc1ccccc1 | CSCNC(=O)[N-]Cc1ccccc1 | 1463
hydroxy: O=C(NCO)NCc1ccccc1 | O=C([N-]Cc1ccccc1)NCO | 1465
acetyl: CC(=O)CNC(=O)NCc1ccccc1 | CC(=O)CNC(=O)[N-]Cc1ccccc1 | 1465
acetoxy: CC(=O)OCNC(=O)NCc1ccccc1 | CC(=O)OCNC(=O)[N-]Cc1ccccc1 | 1470
methoxy: COCNC(=O)NCc1ccccc1 | COCNC(=O)[N-]Cc1ccccc1 | 1471
ethynyl: C#CCNC(=O)NCc1ccccc1 | C#CCNC(=O)[N-]Cc1ccccc1 | 1475
methoxycarbonyl: COC(=O)CNC(=O)NCc1ccccc1 | COC(=O)CNC(=O)[N-]Cc1ccccc1 | 1475
amino: NCNC(=O)NCc1ccccc1 | NCNC(=O)[N-]Cc1ccccc1 | 1478
aminomethyl: NCCNC(=O)NCc1ccccc1 | NCCNC(=O)[N-]Cc1ccccc1 | 1482
vinyl: C=CCNC(=O)NCc1ccccc1 | C=CCNC(=O)[N-]Cc1ccccc1 | 1484
dimethylamino: CN(C)CNC(=O)NCc1ccccc1 | CN(C)CNC(=O)[N-]Cc1ccccc1 | 1484
isopropyl: CC(C)CNC(=O)NCc1ccccc1 | CC(C)CNC(=O)[N-]Cc1ccccc1 | 1487
cyclopropyl: O=C(NCc1ccccc1)NCC1CC1 | O=C([N-]Cc1ccccc1)NCC1CC1 | 1489
ethyl: CCCNC(=O)NCc1ccccc1 | CCCNC(=O)[N-]Cc1ccccc1 | 1489
tert-butyl: CC(C)(C)CNC(=O)NCc1ccccc1 | CC(C)(C)CNC(=O)[N-]Cc1ccccc1 | 1490
methyl: CCNC(=O)NCc1ccccc1 | CCNC(=O)[N-]Cc1ccccc1 | 1491
H: CNC(=O)NCc1ccccc1 | CNC(=O)[N-]Cc1ccccc1 | 1493